# Geometry, computed (gas phase, Å, at the energy minimum)

30
C15H11N3O
C -2.669 1.545 -1.557
H -0.184 -2.259 -2.021
H 1.902 -3.169 3.879
N 0.521 -1.656 3.589
C 0.778 0.982 1.004
O -0.840 -1.991 -2.669
C 1.076 -0.146 1.818
H -2.640 -0.794 -4.021
C 1.673 1.362 0.031
C -1.050 -0.184 -1.095
H 4.044 -1.074 0.412
C -1.675 1.015 -0.733
C 1.678 -2.299 3.276
H -3.169 2.459 -1.268
H -2.173 2.451 0.800
C -3.010 0.905 -2.743
N -0.370 1.738 1.283
C 3.146 -0.494 0.567
C -1.410 -0.821 -2.273
N 2.543 -1.988 2.343
C 2.254 -0.889 1.588
H 3.533 0.936 -0.960
H -0.295 -0.629 -0.462
H 1.459 2.231 -0.576
H -0.674 -0.063 3.092
C -2.385 -0.277 -3.108
H -3.772 1.326 -3.383
C 0.239 -0.600 2.862
C -1.383 1.761 0.508
C 2.853 0.618 -0.183

Structure: Oc1cccc(/C=N\c2cccc3ncncc23)c1

52
C21H30O
H -1.645 0.127 -1.332
O 0.009 5.459 3.266
H -0.502 -4.081 0.242
H 2.698 -1.919 -2.530
C -0.425 3.086 3.235
C -1.022 1.984 2.622
H -1.372 5.548 1.113
H 0.926 0.087 -4.738
C 1.807 -2.413 -2.919
H 1.645 0.520 -3.194
C 0.798 0.013 -3.660
H -1.513 -0.087 2.717
C 0.682 -1.416 -3.160
C -0.551 0.632 -3.185
C -1.755 2.183 1.455
H -1.956 -0.973 -2.673
H 1.891 -0.956 -0.777
H -2.450 3.602 0.003
H -1.605 -2.721 0.171
C 1.187 -3.369 -1.856
C 1.136 0.092 1.644
C -0.177 -2.751 -1.424
H 1.851 -3.468 -0.996
H 0.675 -0.893 3.517
H -2.233 1.341 0.972
H 1.175 1.121 1.275
C -1.183 -0.380 -2.180
H 0.933 0.498 -0.987
C -0.560 -3.011 0.028
H 1.325 -2.603 1.021
H -0.055 -1.918 -3.801
C -1.880 3.459 0.911
H -1.105 0.623 4.265
C -0.555 4.357 2.690
H -0.711 -0.378 0.666
C -0.831 0.609 3.207
C 0.322 -0.743 0.660
C 0.296 -2.225 1.017
H -0.958 -3.167 -2.068
C -1.282 4.552 1.520
H -1.221 0.803 -4.027
H 1.040 -4.373 -2.253
H 1.263 0.745 3.679
H -0.388 1.600 -2.712
H 0.482 5.189 4.055
H -0.093 -2.374 2.027
C 0.867 -0.569 -0.757
H 0.144 2.951 4.150
H 2.167 -0.277 1.646
C 0.612 0.105 3.078
C -0.007 -1.279 -1.803
H 2.102 -2.942 -3.824

Structure: Oc1cccc(CCC[C@@H]2CC[C@@H]3CC[C@@H]4CCC[C@@]34C2)c1

52
C21H30O
C -2.921 -1.861 -3.096
H 4.813 -0.212 0.816
H -2.686 -2.291 -4.937
H -4.831 0.188 -0.155
C -2.914 1.096 0.227
H 1.137 2.678 1.865
H -2.567 -2.489 0.692
C -0.122 2.346 -0.637
C 3.043 -0.531 2.668
C -2.669 -2.312 -0.370
H 0.322 3.345 -0.585
H -1.631 0.338 1.757
H -3.369 1.844 0.881
H 3.253 1.627 2.412
C 0.666 1.705 1.689
C 2.378 -1.535 1.732
H -3.943 -0.065 -2.569
C 1.718 0.779 1.080
H 0.489 0.409 -1.417
H 3.110 -0.486 -0.899
H -1.114 2.774 1.208
H 4.028 -0.844 3.018
C 0.917 1.400 -1.248
H -0.993 2.428 -1.288
H -2.846 1.544 -0.767
C 1.260 -0.713 1.075
H 3.901 0.973 -1.492
H 0.333 1.332 2.662
H -1.867 -3.716 -3.358
C 3.355 0.550 -0.649
H 1.227 1.778 -2.225
H -3.923 -0.576 1.140
C -0.560 1.933 0.778
H -1.643 -4.112 -0.927
C 2.096 1.326 -0.301
H 3.097 -1.876 0.985
C -2.148 -3.223 -1.280
H 4.759 1.534 0.663
C 4.142 0.635 0.671
H 1.014 -1.077 0.077
O -3.083 -1.586 -4.423
C 3.088 0.730 1.813
C -3.318 -1.162 -0.819
H 2.418 2.364 -0.126
C -1.525 0.744 0.746
C -3.441 -0.945 -2.189
H -1.114 -0.060 0.135
C -2.269 -3.005 -2.647
C -3.832 -0.129 0.148
H 0.357 -0.811 1.676
H 2.412 -0.366 3.545
H 1.998 -2.418 2.244

Structure: Oc1cccc(CCC[C@@H]2CC[C@@H]3CC[C@@H]4CCC[C@]34C2)c1

52
C21H30O
H 1.215 1.755 -1.900
H 0.802 0.360 2.101
C 1.758 -3.425 3.456
C 2.048 -2.233 1.378
H -1.345 2.024 -2.824
H -3.214 3.343 -1.991
C 3.139 -1.447 3.369
C 1.194 1.132 1.433
H -3.026 2.660 -0.377
H 0.764 2.080 1.773
C 3.422 -0.129 1.242
C 2.587 -2.500 4.084
H -2.777 -2.101 -1.557
H 0.377 -4.827 2.021
H 1.660 2.730 -0.521
H -4.776 1.248 -1.394
C -2.949 0.039 -1.256
H 4.486 -0.020 1.462
H 3.783 -0.734 3.867
H -0.835 -0.602 0.456
C 1.493 -3.285 2.100
H -0.013 0.079 -2.906
H -0.305 -1.262 -1.801
O 0.688 -4.150 1.416
H 1.271 0.026 -0.398
C -3.765 1.220 -1.800
H -3.255 -0.173 -0.230
C 0.695 0.857 0.015
H -1.313 1.053 0.780
C -1.500 1.993 -1.739
H 2.801 -2.609 5.138
H -4.012 -1.356 -2.573
C -0.427 2.849 -1.066
H 3.343 -0.326 0.172
C 2.871 -1.303 2.005
H 1.324 -4.245 4.015
H -0.269 3.768 -1.633
C 2.711 1.186 1.589
C -3.022 -1.210 -2.139
H -0.778 3.158 -0.076
C -1.457 0.505 -1.292
H 3.130 1.981 0.967
C 0.878 2.077 -0.912
C -0.783 -0.427 -2.323
H -1.656 -1.867 -3.735
C -1.926 -0.971 -3.176
C -2.930 2.443 -1.446
H -3.851 1.140 -2.887
H 1.824 -2.153 0.323
H -2.250 -0.218 -3.898
C -0.774 0.419 0.067
H 2.946 1.447 2.624

Structure: Oc1cccc(CCC[C@@H]2CC[C@@H]3CC[C@H]4CCC[C@]43C2)c1

34
C14H14F3NO2
H 1.227 -0.975 -1.021
C -2.069 -1.058 -1.592
C 1.857 -0.847 1.475
C 2.526 0.579 3.305
C -1.397 -0.358 -0.622
H 2.356 2.340 0.422
F -3.851 0.919 -2.292
C 2.161 -0.671 2.821
H -0.831 -0.980 1.300
H 2.504 0.140 -1.460
O -2.294 -0.567 -2.876
O 2.947 2.907 2.824
H 2.761 0.720 4.353
C 2.291 1.482 1.077
C -3.531 -0.091 -3.104
C -1.922 -2.401 0.173
C 0.552 1.031 -1.408
C -2.406 -2.346 -1.111
C 1.918 0.231 0.589
H -1.968 -3.187 0.904
F -3.570 0.349 -4.350
H 0.363 0.801 -2.457
C -0.774 0.996 -0.643
H 0.948 2.048 -1.373
H 2.117 -1.511 3.500
H 3.144 2.891 3.763
F -4.476 -1.021 -2.958
H -0.615 1.327 0.386
C 2.592 1.653 2.422
H -2.944 -3.116 -1.635
N -1.321 -1.203 0.453
C 1.590 0.043 -0.871
H -1.470 1.701 -1.097
H 1.584 -1.826 1.104

Structure: Oc1cccc(CCCc2[nH]ccc2OC(F)(F)F)c1

20
C8H6ClF3O2
H 0.504 -1.902 1.624
C -0.502 -0.902 -0.006
C -1.130 -1.179 -1.215
O 0.179 2.681 -0.508
C -1.282 -0.184 -2.175
F 2.256 0.821 2.774
C -0.415 -1.951 1.054
O 0.566 0.718 1.440
H -0.523 -2.940 0.622
Cl -1.750 -1.762 2.239
H -1.513 -2.175 -1.394
C -0.833 1.104 -1.932
C 1.913 0.631 1.516
C -0.207 1.405 -0.726
H -1.768 -0.410 -3.113
F 2.519 1.561 0.771
H -0.963 1.896 -2.655
F 2.382 -0.548 1.117
H 0.586 2.746 0.361
C -0.019 0.387 0.206

Structure: Oc1cccc(CCl)c1OC(F)(F)F